## Computed bonds broken and formed (isolated molecules, 298.15 K, bond dissociation enthalpies in kJ/mol, from a machine-learned potential, ±2 kJ/mol)

CC(=O)c1cc(O)no1 + N -> NO + CC(=O)c1ccno1
Broken: O-C in CC(=O)c1cc(O)no1 492.5, N-H in N 448.6
Formed: O-N in NO 265.9, C-H in CC(=O)c1ccno1 491.9
ΔH = 941.1 - 757.8 = 183.3 kJ/mol